Reaction enthalpies from bond strengths, computed (isolated molecules, 298.15 K, bond dissociation enthalpies in kJ/mol, machine-learned potential, ±2 kJ/mol):

O=C(O)CNC(=O)O + O → OO + O=CCNC(=O)O; broken O-C in O=C(O)CNC(=O)O 461.5, O-H in O 496.4; formed O-O in OO 209.5, C-H in O=CCNC(=O)O 381.2; ΔH 957.9 - 590.7 = 367.2 kJ/mol